Reaction energies, calculated (isolated molecules, 298.15 K, ±3 kJ/mol)

reaction: type; ΔH (kJ/mol); ΔG (kJ/mol)
- CC(=O)CC1COC1=O + methanol (CO) -> COC(C)(O)CC1COC1=O: addition of methanol to the carbonyl group; -44; 17
- CC(=O)CC1COC1=O + methane (C) -> acetaldehyde (CC=O) + CCC1COC1=O: exchange of groups with methane; 42; 35
- CC(=O)NC(N)C(=O)O + chlorine (ClCl) -> CC(=O)NC(N)(Cl)C(=O)O + hydrogen chloride (Cl): chlorination of a saturated carbon; -118; -114
- CC(=O)NC(N)C(=O)O + methylamine (CN) -> CNC(=O)C(N)NC(C)=O + water (O): condensation of the acid with methylamine; -42; -42
- CC(=O)CC(N)O + water (O) -> CC(O)(O)CC(N)O: hydration of the carbonyl group; -26; 26
- CC(=O)CC(N)O + methanol (CO) -> COC(C)(O)CC(N)O: addition of methanol to the carbonyl group; -35; 22
- CC(C)CC(C)(C)Br + chlorine (ClCl) -> CC(C)(Cl)CC(C)(C)Br + hydrogen chloride (Cl): chlorination of a saturated carbon; -132; -127
- CC(C)CC(C)(C)Br -> CC(C)=CC(C)C + hydrogen bromide (Br): loss of hydrogen bromide; 66; 15
- Nc1ccnc(F)c1 + chlorine (ClCl) -> Nc1cc(F)ncc1Cl + hydrogen chloride (Cl): chlorination of the aromatic ring; -121; -119
- Nc1ccnc(F)c1 + nitric acid (O[N+](=O)[O-]) -> Nc1ccnc(F)c1[N+](=O)[O-] + water (O): nitration of the aromatic ring with nitric acid; -102; -96
- NNc1ncn[nH]1 + nitric acid (O[N+](=O)[O-]) -> NNc1nc([N+](=O)[O-])n[nH]1 + water (O): nitration of the aromatic ring with nitric acid; -98; -93
- NNc1ncn[nH]1 + chlorine (ClCl) -> NNc1nc(Cl)n[nH]1 + hydrogen chloride (Cl): chlorination of the aromatic ring; -114; -112
- CN(CF)C(=O)CCO + water (O) -> CNCF + O=C(O)CCO: hydrolysis of the C(=O)-N bond; 12; 7
- CN(CF)C(=O)CCO -> C=CC(=O)N(C)CF + water (O): loss of water; 52; 3
- CS(=O)CC(=O)C=[N+]=[N-] + hydroxylamine (NO) -> CS(=O)CC(C=[N+]=[N-])=NO + water (O): oxime formation; -29; -22
- CS(=O)CC(=O)C=[N+]=[N-] + methanol (CO) -> COC(O)(C=[N+]=[N-])CS(C)=O: addition of methanol to the carbonyl group; -13; 42
- CC(F)C(F)(F)F + chlorine (ClCl) -> FC(CCl)C(F)(F)F + hydrogen chloride (Cl): chlorination of a saturated carbon; -99; -98
- CC(F)C(F)(F)F + methane (C) -> CC(C)F + fluoroform (FC(F)F): exchange of groups with methane; 15; 8
- N#CC1CCCCC1=O + methane (C) -> hydrogen cyanide (C#N) + CC1CCCCC1=O: exchange of groups with methane; 27; 26
- N#CC1CCCCC1=O + water (O) -> NC(=O)C1CCCCC1=O: addition of water to the C≡N bond; -85; -36
- CCC(C)CSC + chlorine (ClCl) -> CSCC(C)C(C)Cl + hydrogen chloride (Cl): chlorination of a saturated carbon; -135; -131
- CCC(C)CSC + hydrogen peroxide (OO) -> CCC(C)CS(C)=O + water (O): oxidation of the sulfur atom with hydrogen peroxide; -221; -214
- CBc1ccc(N)cc1 + chlorine (ClCl) -> Nc1ccc(BCCl)cc1 + hydrogen chloride (Cl): chlorination of a saturated carbon; -106; -103